Molecules relaxed and distorted: calculated positions (Å); atoms in the order of the SMILES, hydrogens last

O=C(O)[C@@H](CC1CCC1)B(O)O

7214 meV higher:
| atom | x (Å) | y (Å) | z (Å) |
| --- | --- | --- | --- |
| O1 | -0.994 | -1.044 | -2.146 |
| C2 | -1.462 | -0.545 | -1.262 |
| O3 | -2.387 | -0.855 | -0.599 |
| C4 | -0.754 | 0.927 | -0.834 |
| C5 | 0.487 | 0.648 | -0.071 |
| C6 | 0.440 | -0.078 | 1.268 |
| C7 | 1.643 | -0.282 | 2.024 |
| C8 | 1.105 | -1.669 | 2.198 |
| C9 | 0.108 | -1.631 | 1.138 |
| B10 | -0.543 | 2.012 | -1.994 |
| O11 | -0.508 | 3.158 | -1.752 |
| O12 | -0.265 | 1.344 | -3.297 |
| H13 | -2.767 | -1.471 | -1.041 |
| H14 | -1.427 | 1.428 | -0.103 |
| H15 | 0.907 | 1.633 | 0.147 |
| H16 | 1.190 | 0.341 | -0.853 |
| H17 | -0.364 | 0.352 | 1.882 |
| H18 | 2.567 | -0.483 | 1.219 |
| H19 | 1.955 | 0.233 | 2.895 |
| H20 | 1.810 | -2.643 | 2.444 |
| H21 | 0.580 | -1.841 | 3.305 |
| H22 | -0.682 | -2.055 | 1.288 |
| H23 | 0.687 | -1.895 | 0.279 |
| H24 | -0.362 | 3.698 | -2.679 |
| H25 | -0.262 | 0.476 | -3.329 |

Relaxed:
| atom | x (Å) | y (Å) | z (Å) |
| --- | --- | --- | --- |
| O1 | -0.967 | -1.072 | -2.102 |
| C2 | -1.440 | -0.361 | -1.241 |
| O3 | -2.575 | -0.690 | -0.603 |
| C4 | -0.859 | 0.945 | -0.806 |
| C5 | 0.495 | 0.710 | -0.091 |
| C6 | 0.384 | -0.083 | 1.194 |
| C7 | 1.681 | -0.347 | 1.991 |
| C8 | 1.130 | -1.745 | 2.342 |
| C9 | 0.171 | -1.617 | 1.139 |
| B10 | -0.568 | 1.869 | -2.068 |
| O11 | -0.582 | 3.215 | -1.875 |
| O12 | -0.243 | 1.360 | -3.281 |
| H13 | -2.864 | -1.532 | -0.980 |
| H14 | -1.542 | 1.434 | -0.113 |
| H15 | 0.932 | 1.688 | 0.126 |
| H16 | 1.177 | 0.197 | -0.774 |
| H17 | -0.365 | 0.369 | 1.848 |
| H18 | 2.535 | -0.420 | 1.315 |
| H19 | 1.928 | 0.333 | 2.802 |
| H20 | 1.827 | -2.579 | 2.351 |
| H21 | 0.584 | -1.727 | 3.285 |
| H22 | -0.842 | -1.999 | 1.250 |
| H23 | 0.615 | -2.035 | 0.233 |
| H24 | -0.332 | 3.688 | -2.671 |
| H25 | -0.281 | 0.395 | -3.269 |

C#CC/C=C\C=C\F

4141 meV higher:
| atom | x (Å) | y (Å) | z (Å) |
| --- | --- | --- | --- |
| C1 | 3.542 | 0.552 | 0.132 |
| C2 | 2.612 | -0.057 | 0.267 |
| C3 | 1.215 | -0.795 | 0.152 |
| C4 | 0.180 | -0.077 | 0.972 |
| C5 | -1.022 | 0.238 | 0.627 |
| C6 | -1.638 | 0.055 | -0.674 |
| C7 | -2.758 | 0.412 | -1.028 |
| F8 | -3.286 | 0.214 | -2.386 |
| H9 | 4.463 | 1.274 | 0.315 |
| H10 | 0.845 | -0.965 | -0.607 |
| H11 | 1.420 | -1.792 | 0.609 |
| H12 | 0.452 | 0.069 | 2.055 |
| H13 | -1.792 | 0.784 | 1.389 |
| H14 | -0.889 | -0.387 | -1.570 |
| H15 | -3.494 | 0.747 | -0.498 |

Relaxed:
| atom | x (Å) | y (Å) | z (Å) |
| --- | --- | --- | --- |
| C1 | 3.538 | 0.576 | 0.246 |
| C2 | 2.514 | -0.059 | 0.231 |
| C3 | 1.261 | -0.817 | 0.234 |
| C4 | 0.197 | -0.127 | 1.042 |
| C5 | -1.022 | 0.223 | 0.611 |
| C6 | -1.557 | 0.015 | -0.722 |
| C7 | -2.795 | 0.395 | -1.032 |
| F8 | -3.297 | 0.213 | -2.260 |
| H9 | 4.441 | 1.134 | 0.255 |
| H10 | 0.937 | -0.976 | -0.794 |
| H11 | 1.456 | -1.805 | 0.658 |
| H12 | 0.467 | 0.099 | 2.066 |
| H13 | -1.684 | 0.710 | 1.318 |
| H14 | -0.959 | -0.447 | -1.494 |
| H15 | -3.496 | 0.868 | -0.359 |

Nc1ccc([C@@H](O)/C=C/C(=O)O)cc1

378 meV higher:
| atom | x (Å) | y (Å) | z (Å) |
| --- | --- | --- | --- |
| N1 | 1.288 | -4.204 | -0.648 |
| C2 | 0.833 | -2.961 | -0.214 |
| C3 | -0.179 | -2.866 | 0.742 |
| C4 | -0.581 | -1.622 | 1.216 |
| C5 | 0.007 | -0.452 | 0.750 |
| C6 | -0.424 | 0.901 | 1.267 |
| O7 | 0.657 | 1.617 | 1.846 |
| C8 | -1.008 | 1.730 | 0.171 |
| C9 | -0.519 | 2.901 | -0.239 |
| C10 | -1.181 | 3.618 | -1.344 |
| O11 | -2.155 | 3.249 | -1.952 |
| O12 | -0.557 | 4.784 | -1.619 |
| C13 | 1.016 | -0.550 | -0.209 |
| C14 | 1.430 | -1.784 | -0.681 |
| H15 | 1.726 | -4.195 | -1.554 |
| H16 | 0.612 | -4.946 | -0.574 |
| H17 | -0.645 | -3.766 | 1.119 |
| H18 | -1.366 | -1.567 | 1.960 |
| H19 | -1.210 | 0.739 | 2.015 |
| H20 | 1.143 | 1.003 | 2.400 |
| H21 | -1.780 | 1.375 | -0.263 |
| H22 | 0.348 | 3.350 | 0.219 |
| H23 | -1.053 | 5.184 | -2.345 |
| H24 | 1.481 | 0.353 | -0.584 |
| H25 | 2.219 | -1.845 | -1.420 |

Relaxed:
| atom | x (Å) | y (Å) | z (Å) |
| --- | --- | --- | --- |
| N1 | 1.288 | -4.204 | -0.648 |
| C2 | 0.833 | -2.961 | -0.214 |
| C3 | -0.179 | -2.866 | 0.742 |
| C4 | -0.581 | -1.622 | 1.216 |
| C5 | 0.007 | -0.452 | 0.750 |
| C6 | -0.424 | 0.901 | 1.267 |
| O7 | 0.657 | 1.617 | 1.846 |
| C8 | -1.008 | 1.730 | 0.171 |
| C9 | -0.519 | 2.901 | -0.239 |
| C10 | -1.181 | 3.618 | -1.344 |
| O11 | -2.155 | 3.249 | -1.952 |
| O12 | -0.557 | 4.784 | -1.619 |
| C13 | 1.016 | -0.550 | -0.209 |
| C14 | 1.430 | -1.784 | -0.681 |
| H15 | 1.726 | -4.195 | -1.554 |
| H16 | 0.612 | -4.946 | -0.574 |
| H17 | -0.645 | -3.766 | 1.119 |
| H18 | -1.366 | -1.567 | 1.960 |
| H19 | -1.210 | 0.739 | 2.015 |
| H20 | 1.143 | 1.003 | 2.400 |
| H21 | -1.885 | 1.326 | -0.322 |
| H22 | 0.348 | 3.350 | 0.219 |
| H23 | -1.053 | 5.184 | -2.345 |
| H24 | 1.481 | 0.353 | -0.584 |
| H25 | 2.219 | -1.845 | -1.420 |

CSCC(=N)OCCC#N

Relaxed:
| atom | x (Å) | y (Å) | z (Å) |
| --- | --- | --- | --- |
| C1 | 1.768 | 1.775 | 1.628 |
| S2 | 2.617 | 0.186 | 1.582 |
| C3 | 1.193 | -0.874 | 1.324 |
| C4 | 0.595 | -0.789 | -0.061 |
| N5 | 1.113 | -0.332 | -1.120 |
| O6 | -0.651 | -1.309 | -0.039 |
| C7 | -1.355 | -1.320 | -1.278 |
| C8 | -1.855 | 0.067 | -1.662 |
| C9 | -2.634 | 0.683 | -0.588 |
| N10 | -3.237 | 1.167 | 0.271 |
| H11 | 2.527 | 2.536 | 1.788 |
| H12 | 1.258 | 1.971 | 0.688 |
| H13 | 1.057 | 1.800 | 2.450 |
| H14 | 1.523 | -1.899 | 1.499 |
| H15 | 0.418 | -0.654 | 2.057 |
| H16 | 2.053 | -0.003 | -0.907 |
| H17 | -2.189 | -1.997 | -1.115 |
| H18 | -0.708 | -1.696 | -2.068 |
| H19 | -1.009 | 0.707 | -1.899 |
| H20 | -2.482 | -0.015 | -2.550 |

1553 meV higher:
| atom | x (Å) | y (Å) | z (Å) |
| --- | --- | --- | --- |
| C1 | 1.688 | 1.851 | 1.630 |
| S2 | 2.574 | 0.262 | 1.574 |
| C3 | 1.138 | -0.884 | 1.376 |
| C4 | 0.597 | -0.781 | -0.069 |
| N5 | 1.111 | -0.326 | -1.069 |
| O6 | -0.555 | -1.292 | 0.065 |
| C7 | -1.403 | -1.264 | -1.328 |
| C8 | -1.851 | 0.093 | -1.667 |
| C9 | -2.649 | 0.728 | -0.575 |
| N10 | -3.340 | 1.251 | 0.290 |
| H11 | 2.488 | 2.628 | 1.862 |
| H12 | 1.261 | 2.003 | 0.676 |
| H13 | 1.034 | 1.772 | 2.462 |
| H14 | 1.548 | -1.864 | 1.545 |
| H15 | 0.356 | -0.656 | 2.049 |
| H16 | 1.978 | -0.007 | -0.886 |
| H17 | -2.239 | -2.038 | -1.073 |
| H18 | -0.758 | -1.677 | -2.068 |
| H19 | -1.014 | 0.716 | -1.909 |
| H20 | -2.387 | 0.001 | -2.573 |

CC(=O)CC[C@@H](C)OC(=O)CCC#N

9156 meV higher:
| atom | x (Å) | y (Å) | z (Å) |
| --- | --- | --- | --- |
| C1 | -0.138 | -0.294 | -3.089 |
| C2 | 1.031 | 0.391 | -2.137 |
| O3 | 1.989 | 0.055 | -2.393 |
| C4 | 0.187 | 1.290 | -1.122 |
| C5 | 1.305 | 1.860 | 0.029 |
| C6 | 1.462 | 0.676 | 1.038 |
| C7 | 2.435 | 0.876 | 2.156 |
| O8 | 0.244 | 0.117 | 1.577 |
| C9 | -0.300 | -0.911 | 1.045 |
| O10 | -0.018 | -1.474 | -0.053 |
| C11 | -1.709 | -1.130 | 1.832 |
| C12 | -2.658 | -1.852 | 0.954 |
| C13 | -3.039 | -1.228 | -0.061 |
| N14 | -3.371 | -0.324 | -1.009 |
| H15 | 0.351 | -0.876 | -3.921 |
| H16 | -0.739 | 0.496 | -3.477 |
| H17 | -0.603 | -1.032 | -2.397 |
| H18 | -0.606 | 0.957 | -0.732 |
| H19 | 0.105 | 2.349 | -1.656 |
| H20 | 0.786 | 2.469 | 0.627 |
| H21 | 2.272 | 2.015 | -0.440 |
| H22 | 1.872 | -0.360 | 0.456 |
| H23 | 2.516 | 0.006 | 2.669 |
| H24 | 2.160 | 1.872 | 2.555 |
| H25 | 3.412 | 1.195 | 1.453 |
| H26 | -1.386 | -1.994 | 2.613 |
| H27 | -1.951 | -0.176 | 2.167 |
| H28 | -3.509 | -2.222 | 1.527 |
| H29 | -2.402 | -2.768 | 0.501 |

Relaxed:
| atom | x (Å) | y (Å) | z (Å) |
| --- | --- | --- | --- |
| C1 | -0.088 | -0.325 | -3.080 |
| C2 | 0.885 | 0.362 | -2.164 |
| O3 | 2.079 | 0.154 | -2.205 |
| C4 | 0.294 | 1.358 | -1.187 |
| C5 | 1.234 | 1.705 | -0.044 |
| C6 | 1.530 | 0.546 | 0.890 |
| C7 | 2.485 | 0.924 | 1.997 |
| O8 | 0.288 | 0.146 | 1.543 |
| C9 | -0.364 | -0.895 | 1.032 |
| O10 | -0.013 | -1.540 | 0.074 |
| C11 | -1.627 | -1.186 | 1.809 |
| C12 | -2.650 | -1.898 | 0.929 |
| C13 | -3.050 | -1.045 | -0.193 |
| N14 | -3.325 | -0.334 | -1.061 |
| H15 | 0.448 | -0.884 | -3.842 |
| H16 | -0.761 | 0.399 | -3.536 |
| H17 | -0.702 | -1.002 | -2.485 |
| H18 | -0.671 | 0.989 | -0.835 |
| H19 | 0.065 | 2.259 | -1.764 |
| H20 | 0.818 | 2.526 | 0.545 |
| H21 | 2.186 | 2.039 | -0.456 |
| H22 | 1.899 | -0.307 | 0.327 |
| H23 | 2.657 | 0.082 | 2.665 |
| H24 | 2.087 | 1.756 | 2.578 |
| H25 | 3.438 | 1.225 | 1.568 |
| H26 | -1.362 | -1.826 | 2.651 |
| H27 | -2.024 | -0.259 | 2.215 |
| H28 | -3.536 | -2.156 | 1.505 |
| H29 | -2.222 | -2.812 | 0.524 |

C#CC/C(C)=C/[S@@](C)=O

Relaxed:
| atom | x (Å) | y (Å) | z (Å) |
| --- | --- | --- | --- |
| C1 | -0.982 | -2.376 | -2.258 |
| C2 | -0.940 | -1.188 | -2.066 |
| C3 | -0.881 | 0.249 | -1.827 |
| C4 | -0.108 | 0.677 | -0.601 |
| C5 | -0.108 | 2.160 | -0.380 |
| C6 | 0.501 | -0.214 | 0.186 |
| S7 | 1.487 | 0.219 | 1.592 |
| C8 | 0.503 | -0.701 | 2.783 |
| O9 | 2.765 | -0.518 | 1.458 |
| H10 | -1.018 | -3.422 | -2.438 |
| H11 | -0.439 | 0.742 | -2.697 |
| H12 | -1.898 | 0.643 | -1.748 |
| H13 | 0.507 | 2.451 | 0.466 |
| H14 | 0.261 | 2.668 | -1.273 |
| H15 | -1.126 | 2.514 | -0.207 |
| H16 | 0.491 | -1.275 | -0.038 |
| H17 | -0.491 | -0.266 | 2.845 |
| H18 | 0.459 | -1.741 | 2.463 |
| H19 | 1.015 | -0.625 | 3.739 |

4823 meV higher:
| atom | x (Å) | y (Å) | z (Å) |
| --- | --- | --- | --- |
| C1 | -0.899 | -2.408 | -2.310 |
| C2 | -0.814 | -1.216 | -2.114 |
| C3 | -0.914 | 0.348 | -1.801 |
| C4 | -0.017 | 0.574 | -0.494 |
| C5 | -0.129 | 2.167 | -0.364 |
| C6 | 0.510 | -0.145 | 0.156 |
| S7 | 1.469 | 0.190 | 1.595 |
| C8 | 0.583 | -0.661 | 2.699 |
| O9 | 2.813 | -0.541 | 1.388 |
| H10 | -1.025 | -3.435 | -2.468 |
| H11 | -0.486 | 0.691 | -2.648 |
| H12 | -1.862 | 0.703 | -1.681 |
| H13 | 0.518 | 2.510 | 0.476 |
| H14 | 0.300 | 2.716 | -1.485 |
| H15 | -1.143 | 2.528 | 0.044 |
| H16 | 0.472 | -1.319 | 0.058 |
| H17 | -0.488 | -0.297 | 2.826 |
| H18 | 0.613 | -1.731 | 2.548 |
| H19 | 0.952 | -0.526 | 3.805 |